**Computed reaction enthalpies from bond strengths (isolated molecules, 298.15 K, bond dissociation enthalpies in kJ/mol, from a machine-learned potential, ±2 kJ/mol)**

CN(CC(C)(C)C)C(=O)CCN + hydrogen ([H][H]) → isobutane (CC(C)C) + CN(C)C(=O)CCN: ΔH -25 kJ/mol
  broken: C-C in CN(CC(C)(C)C)C(=O)CCN 330, H-H in hydrogen ([H][H]) 435
  formed: C-H in isobutane (CC(C)C) 405, C-H in CN(C)C(=O)CCN 385